# Tautomers, calculated (gas phase, 298.15 K, ±0.7 kcal/mol)

tautomer A: tautomer B, ΔH (A to B) (kcal/mol), ΔG (A to B) (kcal/mol)
CSCCCOC(C)=O: C=C(O)OCCCSC, 25.7, 25.9
CSCC(C)CNC(C)=O: CSCC(C)CN=C(C)O, 12.8, 13.2
CSCC(C)CNC(C)=O: C=C(O)NCC(C)CSC, 24.8, 25.8
CC(=O)CC(C#N)Cc1ccc(C)cc1: C=C(O)CC(C#N)Cc1ccc(C)cc1, 12.2, 12.8
CC(=O)CC(C#N)Cc1ccc(C)cc1: CC(O)=CC(C#N)Cc1ccc(C)cc1, 12.1, 12.0
COc1ccc(CC(=O)CC(O)C#N)cc1: COc1ccc(C=C(O)CC(O)C#N)cc1, 8.7, 8.8
COc1ccc(CC(=O)CC(O)C#N)cc1: COc1ccc(CC(O)=CC(O)C#N)cc1, 11.5, 11.4